**Computed geometry (gas phase, Å, at the energy minimum)**

26
C9H16O
C -0.010 3.582 -1.023
H -0.087 4.504 -1.591
H 0.857 3.016 -1.361
C 1.788 -1.018 0.735
C -0.648 -0.390 0.932
H -0.851 -2.059 -1.239
H -0.948 -3.089 1.078
H -2.357 0.972 -0.738
H -0.520 -0.256 2.010
H 0.846 -2.533 -1.350
H 0.427 1.473 0.435
C -0.497 0.935 0.258
H 1.935 -0.788 1.791
O -2.168 3.193 -1.942
C -1.274 2.783 -1.224
H 0.135 3.812 0.032
H 0.377 -0.852 -1.622
H 0.755 -3.537 0.956
C 0.353 -1.465 0.465
H 2.486 -1.811 0.463
H -1.663 -0.760 0.770
C 0.171 -1.741 -1.025
C -1.421 1.481 -0.541
H 0.192 -2.574 2.324
C 0.070 -2.741 1.253
H 2.052 -0.135 0.152
SMILES: CC(=O)/C=C/CC(C)(C)C

26
C9H16O
H -1.449 -2.671 0.100
H -0.795 -2.663 3.727
H -0.719 0.960 0.844
H -0.292 1.347 -2.848
H 1.633 -0.664 -0.339
C 1.735 0.414 -0.207
H -0.654 -3.711 2.293
H -2.195 -2.955 2.663
H -1.547 1.364 -0.668
C -1.114 -1.697 0.435
H -0.052 3.222 -1.119
O -0.141 -0.667 2.352
C 0.750 2.661 -0.638
C -1.129 -0.685 -0.447
H 1.699 3.004 -1.053
H -1.463 -0.931 -1.450
C -0.729 -1.615 1.865
H 1.472 1.273 -2.829
C 0.567 0.877 -2.365
H 0.532 -0.193 -2.569
H 1.769 0.616 0.863
C -1.115 -2.810 2.701
C 0.578 1.161 -0.864
C -0.763 0.745 -0.220
H 2.682 0.722 -0.653
H 0.740 2.895 0.427
SMILES: CC(=O)/C=C\CC(C)(C)C

31
C11H13NO5S
H -2.580 -1.039 -2.596
O -0.303 -1.780 -2.660
H 0.265 -1.261 -5.609
C -0.959 1.935 1.012
H -0.682 -0.642 -1.103
C -2.023 0.786 -1.568
C 0.742 -0.974 -4.674
C 0.618 1.615 2.825
C 1.010 0.419 2.234
O 2.840 -1.410 2.013
H 2.012 -2.255 4.596
H 1.094 1.948 3.736
C -0.544 0.735 0.429
O -1.187 -0.022 -3.743
C -0.370 2.362 2.199
H 0.752 -1.002 4.792
H 0.615 -2.219 3.480
H -0.689 3.299 2.633
C 1.293 -1.621 4.082
S 2.241 -0.578 3.015
O -2.639 1.806 -1.328
H -3.102 0.492 -3.364
H 0.802 -0.949 0.601
H 1.131 0.034 -4.796
H -1.726 2.519 0.535
C 0.449 -0.027 1.047
C -0.278 -0.995 -3.580
N -1.066 0.234 -0.772
O 3.046 0.273 3.840
C -2.302 -0.014 -2.837
H 1.540 -1.667 -4.438
SMILES: CC(=O)OCC(=O)Nc1cccc(S(C)(=O)=O)c1

27
C10H13NO2S
C -0.094 0.910 0.375
H -5.161 -1.464 -2.286
H -2.236 -0.052 -0.747
S -3.027 -2.399 -2.443
H 2.791 3.293 2.745
C 1.244 2.320 1.688
H -4.258 -1.135 -0.798
C 0.849 -2.257 -1.464
C -0.382 -2.624 -1.983
H 3.898 1.274 3.373
N 2.948 1.239 3.033
H 1.716 -2.871 -1.664
H 2.853 0.380 2.508
O -1.038 1.632 0.580
C 0.976 -1.108 -0.690
H -0.473 -3.520 -2.583
H 0.978 3.193 1.094
C -1.394 -0.691 -0.966
C 2.670 2.378 2.165
H -3.946 -0.174 -2.270
H 1.932 -0.816 -0.286
C -0.151 -0.330 -0.445
H 0.554 2.233 2.525
C -1.518 -1.841 -1.738
C -4.198 -1.159 -1.884
O 1.132 1.143 0.868
H 3.331 2.447 1.293
SMILES: CSc1cccc(C(=O)OCCN)c1

24
C10H12N2
C -0.601 0.522 -0.651
H 2.217 -1.453 0.955
H -1.792 -1.309 -0.625
H -0.535 -4.730 2.022
C -2.040 2.029 -1.949
N -2.658 2.232 -2.911
H 2.420 1.069 0.954
C -0.081 -2.819 0.890
C 1.694 0.563 0.318
H 1.024 -0.659 1.961
H -0.120 0.284 -1.609
H 0.579 -1.829 -0.810
C 1.340 -0.808 0.926
H 0.489 2.695 -1.479
H 2.142 0.443 -0.672
C 0.209 -1.570 0.187
C -1.091 -0.744 -0.012
H -0.200 3.471 -0.014
N -1.356 1.799 -0.814
H -1.559 -0.537 0.951
H -0.066 1.359 1.219
C -0.068 2.538 -0.553
C 0.376 1.286 0.222
C -0.322 -3.833 1.495
SMILES: C#C[C@@H]1CC[C@H]2CN(C#N)[C@@H]2C1

14
C4H8BrF
C -0.212 -0.133 0.227
F 0.801 1.897 -0.434
H -0.167 -0.015 -1.902
H 0.973 -1.931 0.263
H 0.342 1.531 1.491
C -0.834 -0.398 -1.129
H -0.973 -1.466 -1.283
H -1.031 1.860 0.398
C -0.073 1.353 0.500
Br -1.462 -0.754 1.616
C 1.105 -0.861 0.408
H 1.514 -0.690 1.401
H 1.815 -0.491 -0.332
H -1.798 0.098 -1.222
SMILES: CC(C)(Br)CF